## Geometry (computed, gas phase, Å, at the energy minimum)

### CC(C)(C)[C@H]1[C@H](NO)CNC[C@H]1C(=O)N[C@@H]1CCCCCCO1, C17H33N3O3

Rotational constants (GHz): 0.416, 0.158, 0.146

56
CC(C)(C)[C@H]1[C@H](NO)CNC[C@H]1C(=O)N[C@@H]1CCCCCCO1
C -2.803 -1.488 1.043
O 0.314 1.996 -4.215
H -3.938 -3.229 0.630
H -2.164 1.586 -2.405
H 1.277 2.806 -1.848
H 1.977 -0.595 -0.147
C -2.375 -3.862 1.973
C 3.504 1.700 -0.493
H -1.523 -4.323 3.900
N -1.637 2.377 -0.551
H -2.193 -2.713 3.785
H 3.111 2.285 -3.161
H 3.604 2.774 -0.671
H 3.323 -0.886 -1.239
C 3.071 1.234 -2.865
N -0.522 0.365 1.071
H -0.305 4.031 -0.455
C -1.610 -3.457 3.242
H -2.933 -4.779 2.170
H -1.299 0.787 0.567
C -0.028 -1.890 1.896
H -1.112 3.006 -2.518
C 1.125 1.844 -1.342
H 2.504 0.664 -3.597
H -0.833 3.364 1.100
H -0.658 0.379 -3.787
C -3.380 -2.821 1.478
C 0.615 1.098 1.118
C -0.192 -2.931 2.997
H 4.094 0.854 -2.869
H 1.524 2.866 0.508
H -0.274 -2.313 0.921
H 1.679 -0.894 -1.870
C 2.481 1.083 -1.455
C -1.314 2.093 -1.945
H -1.671 -4.108 1.172
N 0.187 0.804 -3.418
H -3.603 -0.854 0.657
C 0.727 2.242 0.109
H 0.451 -3.776 2.742
H 1.220 1.938 -4.530
C -0.827 -0.616 2.109
H -2.486 2.924 -0.496
H 3.242 1.538 0.549
H 1.019 -1.588 1.846
C -0.084 1.188 -2.032
H -0.310 0.243 -1.529
H -0.566 -0.191 3.080
H -4.107 -2.628 2.270
C 2.344 -0.411 -1.155
H 4.480 1.247 -0.671
H -2.075 -1.620 0.239
H 0.200 -2.522 3.932
O -2.221 -0.794 2.145
O 1.506 0.871 1.929
C -0.539 3.102 0.083

### CC(C)(C)[C@H]1[C@H](NO)CC[C@H]1O, C9H19NO2

Rotational constants (GHz): 1.151, 0.814, 0.574

31
CC(C)(C)[C@H]1[C@H](NO)CC[C@H]1O
O 0.494 2.096 1.015
H 0.913 2.958 0.976
C -0.562 -2.187 0.830
H -1.095 0.945 2.154
C -0.294 1.545 -1.739
H -1.593 -0.009 -0.930
C -1.349 -0.053 1.811
H 1.851 -1.355 1.863
H 1.204 -0.774 -0.433
C 1.185 1.245 0.102
N -0.207 -0.845 -2.272
C -0.136 -0.766 1.209
C -0.552 0.127 -1.229
H -0.453 1.615 -2.813
H -1.718 -0.632 2.659
C 0.968 -0.853 2.263
C 1.144 1.825 -1.307
H 1.842 1.279 -1.944
H -0.971 2.242 -1.247
H 2.204 1.080 0.462
H -1.360 -2.180 0.085
H -2.166 0.027 1.093
H -0.874 -0.718 -4.045
H 1.417 2.881 -1.329
O -1.305 -0.881 -3.205
C 0.435 -0.088 -0.054
H 0.621 -1.422 3.127
H -0.940 -2.714 1.707
H -0.241 -1.768 -1.849
H 1.258 0.140 2.606
H 0.280 -2.759 0.433

### CC(C)(C)[C@H]1[C@H](O)CC[C@@H]1NO, C9H19NO2

Rotational constants (GHz): 1.108, 0.778, 0.578

31
CC(C)(C)[C@H]1[C@H](O)CC[C@@H]1NO
H -0.983 1.963 1.772
C 0.767 -2.339 -0.389
H 1.806 -0.920 -1.642
H -0.713 0.609 -2.316
O -1.549 -2.313 0.231
H 1.370 0.352 2.260
H 2.832 -1.566 -0.364
H 3.643 -0.704 2.070
N 1.825 -0.337 1.669
H -2.985 1.672 -0.457
C 1.345 -0.120 0.302
C -0.510 1.408 -1.602
H -1.171 3.091 0.427
H 1.697 0.850 -0.056
C -0.648 2.192 0.758
H 0.417 2.424 0.794
H -2.720 -0.003 -0.909
H 0.781 -3.130 -1.136
H -2.375 -1.829 0.167
C -2.445 0.765 -0.183
H -0.817 -1.342 -1.435
H -2.790 0.456 0.806
C -0.197 -0.227 0.329
H 0.551 1.647 -1.654
O 3.207 0.068 1.705
H -0.507 -0.382 1.370
C 1.816 -1.258 -0.603
H 0.883 -2.789 0.597
C -0.531 -1.550 -0.398
C -0.937 1.024 -0.185
H -1.064 2.289 -1.929

### CC(C)(C)[C@H]1[C@H](OC(=O)c2ccc[nH]2)[C@H]1S(C)(=O)=O, C13H19NO4S

Rotational constants (GHz): 0.578, 0.199, 0.160

38
CC(C)(C)[C@H]1[C@H](OC(=O)c2ccc[nH]2)[C@H]1S(C)(=O)=O
H 2.851 -0.481 3.329
H 3.710 -1.185 0.382
H 1.719 1.988 -2.891
C 2.297 -0.084 2.478
O 2.042 2.356 0.578
H 1.425 0.443 2.866
O -1.522 1.928 -0.929
C 0.987 -0.882 0.413
H 0.566 2.794 -1.766
H 2.930 0.638 1.971
C -5.297 0.708 -2.075
H 2.224 3.444 -1.991
H 0.847 -3.140 1.814
C -4.009 -0.776 -0.978
C -1.982 0.829 -0.709
H -3.826 2.236 -1.997
H -6.064 -1.303 -1.668
H 0.006 0.984 1.120
C 3.158 -1.896 0.996
H -6.069 1.240 -2.600
H 0.879 -0.081 -1.636
C 1.900 -1.248 1.575
C 1.098 0.232 -0.623
C 1.606 2.549 -1.968
H 3.809 -2.237 1.802
C -3.311 0.409 -1.113
C 1.129 -2.273 2.412
H 1.746 -2.619 3.241
O -1.313 -0.151 -0.066
S 2.221 1.589 -0.622
H 2.902 -2.760 0.381
H -3.641 -1.662 -0.494
N -4.110 1.296 -1.782
H 0.635 -1.774 -0.096
O 3.526 1.102 -0.963
C -5.268 -0.585 -1.589
C -0.020 0.204 0.371
H 0.221 -1.832 2.825

### CC(C)(C)[C@H]1[C@@H](OC(=O)c2ccc[nH]2)[C@@H]1S(C)(=O)=O, C13H19NO4S

Rotational constants (GHz): 0.504, 0.225, 0.170

38
CC(C)(C)[C@H]1[C@@H](OC(=O)c2ccc[nH]2)[C@@H]1S(C)(=O)=O
C 0.235 3.908 0.636
H -4.049 -1.285 -1.303
O -1.704 2.909 2.049
O 2.213 1.230 0.860
C 4.945 -1.550 -0.523
C 2.907 -0.879 0.072
N 4.217 -0.503 -0.057
C 2.801 -2.199 -0.324
H 4.377 -3.595 -1.059
C -0.287 0.461 1.087
H -1.087 -2.417 0.720
H -3.718 0.444 -1.134
H 4.549 0.416 0.172
H -2.401 0.543 1.390
H -0.127 0.800 2.101
C -3.643 -0.523 -0.637
S -1.298 3.040 0.678
C -0.874 1.437 0.112
H -1.807 -1.815 -2.168
H -0.517 1.405 -0.907
H -0.345 -1.173 -1.421
H 1.892 -2.775 -0.331
H -2.558 -2.969 -0.096
H 0.035 4.890 1.058
O 0.697 -0.429 0.616
C 1.941 0.090 0.554
H 0.966 3.362 1.226
H -1.500 -0.086 -2.211
C -1.402 -0.980 -1.595
C -2.120 -2.158 0.488
C -1.687 0.267 0.621
H -4.260 -0.491 0.262
C 4.093 -2.622 -0.700
C -2.188 -0.845 -0.292
H 0.558 3.997 -0.398
H 6.003 -1.461 -0.694
O -2.185 3.635 -0.277
H -2.672 -2.080 1.426

### CC(C)(C)[C@H]1[C@@H]2NCNC[C@H]2N1COc1ccccc1, C16H25N3O

Rotational constants (GHz): 0.509, 0.197, 0.164

45
CC(C)(C)[C@H]1[C@@H]2NCNC[C@H]2N1COc1ccccc1
C 5.144 -1.010 0.302
C -2.167 0.090 0.444
C -2.059 1.978 -2.112
C 0.963 -1.107 -0.080
C 5.746 0.088 0.896
H 2.934 1.859 1.621
H -2.272 2.218 -3.154
H -3.573 1.511 0.895
C 3.757 -1.090 0.177
C 0.030 0.786 -2.762
H 0.691 1.505 -2.275
N -0.445 -0.917 -0.109
C -1.024 0.412 -0.533
H -2.128 -0.446 3.603
C -2.121 -0.462 -2.641
H 6.821 0.140 0.988
H 1.355 -1.173 -1.096
H -0.563 -0.068 1.825
H -4.116 0.561 3.016
C -1.145 -0.740 1.184
C 4.946 1.126 1.374
C 3.568 1.063 1.258
H -1.482 2.800 -1.685
C -1.837 -1.754 2.065
H 5.400 1.990 1.839
H -3.011 1.920 -1.581
H -2.847 -0.605 -0.070
H -2.200 -0.303 -3.718
C -1.297 0.657 -2.012
N -2.874 0.947 1.367
N -2.708 -0.952 2.946
C 2.967 -0.047 0.658
C -3.576 -0.009 2.263
H -1.174 -2.349 2.691
H -1.655 -1.431 -2.466
H -4.299 -0.605 1.691
H 3.316 -1.958 -0.287
H -0.146 1.123 -3.784
H 5.751 -1.823 -0.072
O 1.610 -0.021 0.592
H -3.133 -0.493 -2.238
H 1.176 -2.037 0.453
H 0.547 -0.172 -2.816
H -2.455 -2.432 1.472
H -0.413 1.229 -0.132